**Bond lengths and angles, computed (isolated molecules, atoms numbered as in the SMILES, hydrogens last)**

**CS[C@H]1CO[C@@H](C2CC2)C1**

| bond | length (Å) |
| --- | --- |
| C1-S2 | 1.802 |
| S2-C3 | 1.797 |
| C3-C4 | 1.522 |
| C4-O5 | 1.421 |
| O5-C6 | 1.437 |
| C6-C7 | 1.505 |
| C7-C8 | 1.498 |
| C8-C9 | 1.507 |
| C6-C10 | 1.531 |
| C10-C3 | 1.524 |
| C9-C7 | 1.499 |

| angle | value (degrees) |
| --- | --- |
| C1-S2-C3 | 99.7 |
| S2-C3-C4 | 115.4 |
| S2-C3-C10 | 111.5 |
| C4-C3-C10 | 100.4 |
| C3-C4-O5 | 105.0 |
| C4-O5-C6 | 109.5 |
| O5-C6-C7 | 110.8 |
| O5-C6-C10 | 106.1 |
| C7-C6-C10 | 113.4 |
| C6-C7-C8 | 120.2 |
| C6-C7-C9 | 119.7 |
| C8-C7-C9 | 60.3 |
| C7-C8-C9 | 59.9 |
| C8-C9-C7 | 59.8 |

**CS[C@H]1CO[C@H](CO)C1**

| bond | length (Å) |
| --- | --- |
| C1-S2 | 1.802 |
| S2-C3 | 1.798 |
| C3-C4 | 1.523 |
| C4-O5 | 1.418 |
| O5-C6 | 1.434 |
| C6-C7 | 1.512 |
| C7-O8 | 1.413 |
| C6-C9 | 1.540 |
| C9-C3 | 1.532 |

| angle | value (degrees) |
| --- | --- |
| C1-S2-C3 | 99.7 |
| S2-C3-C4 | 115.5 |
| S2-C3-C9 | 111.1 |
| C4-C3-C9 | 101.6 |
| C3-C4-O5 | 103.9 |
| C4-O5-C6 | 107.2 |
| O5-C6-C7 | 106.6 |
| O5-C6-C9 | 106.4 |
| C7-C6-C9 | 114.3 |
| C6-C7-O8 | 111.3 |
| C6-C9-C3 | 104.0 |

**CS[C@H]1CO[C@@H](CO)C1**

| bond | length (Å) |
| --- | --- |
| C1-S2 | 1.802 |
| S2-C3 | 1.797 |
| C3-C4 | 1.521 |
| C4-O5 | 1.420 |
| O5-C6 | 1.440 |
| C6-C7 | 1.513 |
| C7-O8 | 1.411 |
| C6-C9 | 1.535 |
| C9-C3 | 1.529 |

| angle | value (degrees) |
| --- | --- |
| C1-S2-C3 | 99.5 |
| S2-C3-C4 | 115.7 |
| S2-C3-C9 | 111.3 |
| C4-C3-C9 | 101.0 |
| C3-C4-O5 | 103.8 |
| C4-O5-C6 | 107.7 |
| O5-C6-C7 | 108.6 |
| O5-C6-C9 | 106.7 |
| C7-C6-C9 | 113.0 |
| C6-C7-O8 | 111.4 |
| C6-C9-C3 | 103.4 |

**CS[C@H]1CO[C@H](Cc2ccccc2)C1**

| bond | length (Å) |
| --- | --- |
| C1-S2 | 1.802 |
| S2-C3 | 1.798 |
| C3-C4 | 1.522 |
| C4-O5 | 1.420 |
| O5-C6 | 1.433 |
| C6-C7 | 1.529 |
| C7-C8 | 1.502 |
| C8:C9 | 1.395 |
| C9:C10 | 1.392 |
| C10:C11 | 1.390 |
| C11:C12 | 1.392 |
| C12:C13 | 1.390 |
| C6-C14 | 1.536 |
| C14-C3 | 1.526 |
| C13:C8 | 1.397 |

| angle | value (degrees) |
| --- | --- |
| C1-S2-C3 | 99.3 |
| S2-C3-C4 | 115.4 |
| S2-C3-C14 | 111.4 |
| C4-C3-C14 | 100.8 |
| C3-C4-O5 | 104.9 |
| C4-O5-C6 | 109.5 |
| O5-C6-C7 | 108.4 |
| O5-C6-C14 | 106.4 |
| C7-C6-C14 | 114.7 |
| C6-C7-C8 | 113.1 |
| C7-C8-C9 | 120.9 |
| C7-C8-C13 | 120.5 |
| C9-C8-C13 | 118.5 |
| C8-C9-C10 | 121.0 |

**CS[C@H]1CO[C@H](Cl)C1**

| bond | length (Å) |
| --- | --- |
| C1-S2 | 1.800 |
| S2-C3 | 1.801 |
| C3-C4 | 1.537 |
| C4-O5 | 1.436 |
| O5-C6 | 1.376 |
| C6-Cl7 | 1.829 |
| C6-C8 | 1.514 |
| C8-C3 | 1.530 |

| angle | value (degrees) |
| --- | --- |
| C1-S2-C3 | 99.1 |
| S2-C3-C4 | 110.0 |
| S2-C3-C8 | 115.7 |
| C4-C3-C8 | 102.9 |
| C3-C4-O5 | 106.6 |
| C4-O5-C6 | 109.2 |
| O5-C6-Cl7 | 111.1 |
| O5-C6-C8 | 106.0 |
| Cl7-C6-C8 | 109.4 |
| C6-C8-C3 | 101.2 |

**CS[C@H]1CO[C@@H](F)C1**

| bond | length (Å) |
| --- | --- |
| C1-S2 | 1.800 |
| S2-C3 | 1.805 |
| C3-C4 | 1.536 |
| C4-O5 | 1.431 |
| O5-C6 | 1.376 |
| C6-F7 | 1.395 |
| C6-C8 | 1.518 |
| C8-C3 | 1.542 |

| angle | value (degrees) |
| --- | --- |
| C1-S2-C3 | 101.8 |
| S2-C3-C4 | 114.1 |
| S2-C3-C8 | 116.6 |
| C4-C3-C8 | 103.6 |
| C3-C4-O5 | 105.5 |
| C4-O5-C6 | 107.0 |
| O5-C6-F7 | 109.5 |
| O5-C6-C8 | 106.8 |
| F7-C6-C8 | 108.6 |
| C6-C8-C3 | 103.4 |